# (SiGe)3 clusters (±0.05 eV), calculated

| isomer | shape | neighbours per atom | relative energy (eV) |
| --- | --- | --- | --- |
| A | compact | 3.3 | 0.0 |
| B | compact | 4.0 | 0.2 |
| C | compact | 3.7 | 0.3 |
| D | compact | 3.7 | 0.6 |
| E | round | 4.0 | 0.9 |
| F | compact | 3.7 | 0.9 |
| G | compact | 3.7 | 1.0 |

Isomer A (Å):
Si 1.198 0.073 -0.761
Si -1.062 -0.624 0.589
Ge 0.778 -2.156 0.133
Ge -0.840 1.415 -0.733
Ge 0.831 0.487 1.584
Si -0.693 -1.016 -1.744

Neighbours:
Ge: 2 with 3 Si, 1 with 2 Si
Si: 2 with 3 Ge and 1 Si, 1 with 2 Ge and 2 Si

Isomer B (Å):
Ge 0.151 0.043 -2.385
Si -0.183 0.205 1.566
Si 0.071 1.831 -0.261
Ge -0.183 -2.118 0.039
Ge -1.507 -0.077 -0.523
Si 1.259 -0.233 -0.278

Neighbours:
Ge: 2 with 1 Ge and 2 Si, 1 with 2 Ge and 3 Si
Si: 2 with 2 Ge and 2 Si, 1 with 3 Ge and 2 Si

Isomer C (Å):
6
Ge3Si3
Si      1.369      1.547      0.183
Si     -0.907      2.226      0.383
Ge     -0.425      0.331      1.937
Ge     -0.211     -0.149     -0.526
Si      1.909     -0.218      1.589
Ge      0.830      2.474      2.355

Neighbours:
Ge: 2 with 1 Ge and 2 Si, 1 with 2 Ge and 3 Si
Si: 1 with 3 Ge and 2 Si, 1 with 3 Ge and 1 Si, 1 with 1 Ge and 1 Si